## Geometry and vibrations, calculated (gas phase, Å, at the energy minimum)

### CC(=O)C[C@H]1CC[C@H]1c1ccc(F)cc1, C13H15FO

Harmonic vibrations (cm^-1): 32, 50, 67, 89, 105, 127, 164, 188, 223, 304, 322, 350, 391, 414, 427, 452, 476, 510, 558, 599, 641, 672, 716, 744, 781, 827, 834, 840, 846, 854, 908, 952, 956, 962, 971, 982, 999, 1034, 1046, 1068, 1096, 1120, 1153, 1178, 1182, 1197, 1215, 1232, 1254, 1265, 1268, 1272, 1289, 1316, 1327, 1338, 1377, 1392, 1416, 1448, 1454, 1473, 1486, 1490, 1509, 1552, 1639, 1657, 1768, 3018, 3040, 3056, 3059, 3069, 3084, 3096, 3112, 3113, 3128, 3162, 3186, 3192, 3213, 3214
Zero-point energy: 6.793 eV
Entropy at 298.15 K (vibrations below 60 cm^-1 counted as 60): 492.9 J/(mol K)
Rotational constants (GHz): 0.810, 0.478, 0.353

30
CC(=O)C[C@H]1CC[C@H]1c1ccc(F)cc1
C -0.48 -0.83 3.11
C -1.10 -1.08 1.76
O -1.26 -2.19 1.32
C -1.51 0.15 0.97
C -1.79 -0.14 -0.48
C -2.06 1.04 -1.43
C -1.24 0.31 -2.51
C -0.61 -0.58 -1.41
C 0.75 -0.17 -0.91
C 1.27 1.12 -1.09
C 2.49 1.48 -0.54
C 3.21 0.54 0.18
F 4.39 0.89 0.70
C 2.74 -0.75 0.36
C 1.51 -1.09 -0.19
H -1.06 -0.10 3.68
H 0.51 -0.42 2.96
H -0.41 -1.76 3.66
H -2.39 0.57 1.46
H -0.72 0.91 1.08
H -2.58 -0.88 -0.56
H -1.56 1.95 -1.09
H -3.10 1.28 -1.65
H -0.57 0.89 -3.13
H -1.88 -0.29 -3.16
H -0.60 -1.65 -1.62
H 0.71 1.85 -1.65
H 2.90 2.47 -0.68
H 3.33 -1.46 0.92
H 1.12 -2.09 -0.05

### CC(=O)C[C@H]1CC[C@@H]1c1ccc(F)cc1, C13H15FO

Harmonic vibrations (cm^-1): 37, 43, 47, 62, 98, 105, 156, 189, 204, 285, 330, 353, 402, 415, 420, 425, 508, 535, 556, 567, 626, 646, 722, 741, 804, 816, 830, 837, 855, 880, 919, 944, 956, 964, 978, 979, 996, 1034, 1054, 1100, 1110, 1125, 1127, 1172, 1179, 1223, 1235, 1254, 1255, 1263, 1267, 1270, 1290, 1310, 1322, 1326, 1375, 1395, 1397, 1452, 1470, 1476, 1488, 1490, 1510, 1553, 1641, 1658, 1763, 3034, 3038, 3040, 3051, 3062, 3072, 3103, 3111, 3120, 3134, 3161, 3183, 3186, 3213, 3217
Zero-point energy: 6.791 eV
Entropy at 298.15 K (vibrations below 60 cm^-1 counted as 60): 500.4 J/(mol K)
Rotational constants (GHz): 0.901, 0.423, 0.333

30
CC(=O)C[C@H]1CC[C@@H]1c1ccc(F)cc1
C 1.18 -0.83 2.26
C 2.00 0.01 1.31
O 2.92 -0.46 0.68
C 1.60 1.46 1.15
C 0.22 1.59 0.51
C -0.20 2.94 -0.11
C -0.89 2.15 -1.24
C 0.01 0.94 -0.89
C -0.50 -0.46 -0.95
C -1.81 -0.79 -0.58
C -2.25 -2.10 -0.56
C -1.36 -3.10 -0.92
F -1.78 -4.38 -0.91
C -0.06 -2.83 -1.30
C 0.36 -1.50 -1.31
H 1.66 -1.79 2.40
H 0.19 -0.99 1.83
H 1.04 -0.33 3.21
H 1.60 1.95 2.13
H 2.34 1.94 0.52
H -0.56 1.24 1.18
H 0.68 3.48 -0.48
H -0.80 3.61 0.50
H -1.94 1.96 -1.00
H -0.83 2.54 -2.25
H 0.94 1.02 -1.45
H -2.50 -0.00 -0.29
H -3.26 -2.36 -0.28
H 0.60 -3.64 -1.57
H 1.38 -1.28 -1.59

### CC(=O)N[C@H]1CC[C@H]1C(C)(C)C, C10H19NO

Harmonic vibrations (cm^-1): 31, 46, 62, 77, 135, 192, 206, 219, 246, 254, 287, 297, 326, 359, 372, 398, 416, 435, 471, 570, 608, 651, 694, 723, 792, 863, 920, 944, 949, 951, 955, 956, 989, 1011, 1013, 1046, 1058, 1063, 1102, 1122, 1178, 1223, 1233, 1248, 1260, 1264, 1277, 1285, 1295, 1313, 1374, 1396, 1399, 1400, 1411, 1429, 1479, 1482, 1486, 1490, 1491, 1495, 1506, 1511, 1516, 1524, 1546, 1746, 3025, 3031, 3034, 3055, 3055, 3060, 3075, 3094, 3099, 3100, 3105, 3106, 3114, 3119, 3132, 3132, 3138, 3146, 3655
Zero-point energy: 7.584 eV
Entropy at 298.15 K (vibrations below 60 cm^-1 counted as 60): 485.6 J/(mol K)
Rotational constants (GHz): 1.367, 0.655, 0.554

31
CC(=O)N[C@H]1CC[C@H]1C(C)(C)C
C -2.74 -1.34 2.32
C -2.09 -1.43 0.96
O -1.92 -2.50 0.40
N -1.71 -0.25 0.41
C -1.11 -0.18 -0.90
C -1.21 1.16 -1.64
C 0.18 0.87 -2.25
C 0.43 -0.20 -1.15
C 1.42 0.19 -0.04
C 1.44 -0.90 1.03
C 1.11 1.54 0.61
C 2.81 0.27 -0.67
H -2.23 -2.03 3.00
H -2.71 -0.33 2.74
H -3.77 -1.66 2.24
H -1.84 0.59 0.93
H -1.55 -0.99 -1.49
H -1.17 2.00 -0.95
H -2.05 1.29 -2.31
H 0.87 1.71 -2.29
H 0.11 0.43 -3.24
H 0.76 -1.16 -1.54
H 2.22 -0.70 1.77
H 0.49 -0.97 1.56
H 1.64 -1.88 0.59
H 1.88 1.77 1.34
H 0.16 1.52 1.14
H 1.09 2.34 -0.12
H 2.86 1.03 -1.44
H 3.09 -0.69 -1.12
H 3.55 0.51 0.09

### CC(=O)N[C@H]1CC[C@H]1C(F)(F)F, C7H10F3NO

Harmonic vibrations (cm^-1): 28, 61, 69, 74, 111, 175, 198, 230, 303, 325, 389, 423, 494, 501, 539, 580, 607, 619, 684, 728, 784, 811, 919, 948, 956, 983, 1010, 1026, 1059, 1064, 1121, 1156, 1194, 1216, 1220, 1246, 1268, 1274, 1276, 1296, 1308, 1376, 1407, 1436, 1478, 1488, 1496, 1509, 1546, 1758, 3055, 3081, 3091, 3116, 3123, 3131, 3139, 3154, 3165, 3636
Zero-point energy: 4.678 eV
Entropy at 298.15 K (vibrations below 60 cm^-1 counted as 60): 456.5 J/(mol K)
Rotational constants (GHz): 1.396, 0.719, 0.586

22
CC(=O)N[C@H]1CC[C@H]1C(F)(F)F
C -1.14 2.99 -0.72
C -0.21 2.12 0.07
O 0.88 2.50 0.46
N -0.66 0.85 0.32
C 0.21 -0.14 0.87
C -0.42 -1.41 1.46
C 0.76 -2.22 0.86
C 1.10 -1.02 -0.05
C 0.60 -1.18 -1.45
F 1.24 -2.15 -2.10
F 0.75 -0.05 -2.17
F -0.71 -1.48 -1.50
H -0.86 2.93 -1.78
H -2.18 2.69 -0.62
H -1.02 4.02 -0.40
H -1.48 0.54 -0.18
H 0.86 0.36 1.59
H -1.36 -1.66 0.97
H -0.56 -1.43 2.54
H 1.55 -2.40 1.58
H 0.51 -3.15 0.36
H 2.15 -0.73 -0.12

### CC(=O)N[C@H]1CC[C@H]1Cl, C6H10ClNO

Harmonic vibrations (cm^-1): 17, 37, 76, 106, 186, 224, 322, 359, 401, 491, 538, 592, 623, 676, 710, 790, 907, 936, 950, 977, 1003, 1023, 1061, 1081, 1119, 1191, 1214, 1246, 1255, 1269, 1275, 1289, 1309, 1368, 1407, 1477, 1480, 1496, 1501, 1554, 1759, 3053, 3078, 3079, 3110, 3127, 3141, 3142, 3153, 3171, 3628
Zero-point energy: 4.276 eV
Entropy at 298.15 K (vibrations below 60 cm^-1 counted as 60): 413.0 J/(mol K)
Rotational constants (GHz): 2.244, 0.869, 0.723

19
CC(=O)N[C@H]1CC[C@H]1Cl
C -2.91 -0.33 -1.26
C -1.89 0.41 -0.44
O -2.05 1.57 -0.08
N -0.77 -0.31 -0.12
C 0.37 0.29 0.48
C 1.22 -0.52 1.47
C 2.47 0.20 0.90
C 1.65 0.56 -0.35
Cl 1.86 -0.67 -1.64
H -2.98 -1.38 -0.97
H -3.87 0.16 -1.16
H -2.60 -0.29 -2.31
H -0.64 -1.20 -0.58
H 0.04 1.24 0.92
H 1.23 -1.58 1.21
H 1.00 -0.41 2.53
H 3.37 -0.38 0.74
H 2.71 1.11 1.46
H 1.78 1.53 -0.82

### CC(=O)N[C@H]1CC[C@@H]1F, C6H10FNO

Harmonic vibrations (cm^-1): 39, 77, 94, 119, 202, 270, 332, 377, 410, 452, 510, 594, 632, 720, 808, 814, 917, 940, 948, 1010, 1035, 1060, 1098, 1122, 1143, 1180, 1215, 1248, 1256, 1268, 1294, 1299, 1379, 1404, 1433, 1478, 1485, 1496, 1510, 1557, 1745, 3056, 3084, 3091, 3098, 3133, 3141, 3155, 3163, 3170, 3666
Zero-point energy: 4.322 eV
Entropy at 298.15 K (vibrations below 60 cm^-1 counted as 60): 400.8 J/(mol K)
Rotational constants (GHz): 3.003, 1.019, 0.928

19
CC(=O)N[C@H]1CC[C@@H]1F
C 2.25 -0.96 -1.88
C 0.97 -0.49 -1.22
O -0.08 -0.41 -1.83
N 1.08 -0.19 0.10
C -0.03 0.25 0.90
C -0.88 1.48 0.49
C -2.11 0.75 1.10
C -1.33 -0.56 0.96
F -1.43 -1.45 2.01
H 2.24 -0.62 -2.91
H 3.14 -0.59 -1.38
H 2.27 -2.04 -1.88
H 1.98 -0.28 0.54
H 0.32 0.38 1.93
H -0.95 1.55 -0.59
H -0.60 2.43 0.92
H -3.06 0.83 0.57
H -2.24 1.00 2.15
H -1.54 -1.09 0.03